Calculated deprotonation enthalpies (isolated molecules, 298.15 K, from a machine-learned potential, ±0.5 kcal/mol):

N#CC=CC(S)C=O

ion formed: atom, deprotonation enthalpy (kcal/mol)
N#CC=C[C-](S)C=O: C, 321.1
N#CC=CC([S-])C=O: S, 326.8

NC(=O)C=CCC=O

NC(=O)C=C[CH-]C=O: C, 334.0
[NH-]C(=O)C=CCC=O: N, 350.8

NC=CC(C=O)C(=O)O

NC=C[C-](C=O)C(=O)O: C, 322.2
NC=CC(C=O)C(=O)[O-]: O, 334.5

NC=CC(C=O)C1CC1

NC=C[C-](C=O)C1CC1: C, 354.6
[NH-]C=CC(C=O)C1CC1: N, 362.7

O=CC(C=CO)CO

O=CC(C=C[O-])CO: O, 337.5
O=C[C-](C=CO)CO: C, 344.5

O=CC(F)C=CC(=O)O

O=C[C-](F)C=CC(=O)O: C, 325.4
O=CC(F)C=CC(=O)[O-]: O, 330.9